## Bond dissociation enthalpies, calculated (isolated molecules, 298.15 K, ±1.9 kJ/mol)

### CC(C=O)N(C)C

bond	radicals formed	bond dissociation enthalpy (kJ/mol)
C-C	methyl radical ([CH3]) + CN(C)[CH]C=O	272.9
C-N	C[CH]C=O + C[N]C	284.1
C-C	C[CH]N(C)C + formyl radical ([CH]=O)	312.3
C-H	C[C](C=O)N(C)C + hydrogen atom ([H])	317.8
C-N	C[N]C(C)C=O + methyl radical ([CH3])	327.3
C-H	CC([C]=O)N(C)C + hydrogen atom ([H])	367.5
C-H	[CH2]N(C)C(C)C=O + hydrogen atom ([H])	385.7
C-H	[CH2]C(C=O)N(C)C + hydrogen atom ([H])	426.3

### COC1CC(C(N)=O)C1

bond	radicals formed	bond dissociation enthalpy (kJ/mol)
C-O	methyl radical ([CH3]) + NC(=O)C1CC([O])C1	345.1
C-C	COC1C[CH]C1 + N[C]=O	369.7
C-O	methoxy radical (C[O]) + NC(=O)C1C[CH]C1	373.7
C-H	COC1C[C](C(N)=O)C1 + hydrogen atom ([H])	392.8
C-H	CO[C]1CC(C(N)=O)C1 + hydrogen atom ([H])	401.7
C-H	[CH2]OC1CC(C(N)=O)C1 + hydrogen atom ([H])	402.4
C-N	COC1CC([C]=O)C1 + amino radical ([NH2])	412.3
C-H	COC1[CH]C(C(N)=O)C1 + hydrogen atom ([H])	421.9
N-H	COC1CC(C([NH])=O)C1 + hydrogen atom ([H])	468.5